Calculated torsional energies (isolated molecules, the rest relaxed at each angle, atoms numbered as in the SMILES, hydrogens last, machine-learned potential, ±0.1 kcal/mol)

**CN(C)[C@@H]1C=CC=CC1=O**

C1-N2-C4-C5 angle (degrees)  relative energy (kcal/mol)
0                            9.9
30                           4.8
60                           0.6
90                           0.7
120                          4.9
150                          5.1
180                          3.3
210                          3.6
240                          5.9
270                          3.7
300                          2.8
330                          6.5

**N#C[C@@H]1CC[C@@H](c2ccc(Cl)cc2)C1=O**

C5-C6-C7-C8 angle (degrees)  relative energy (kcal/mol)
0                            0.0
30                           0.4
60                           0.1
90                           0.2
120                          0.8
150                          0.7
180                          0.0
210                          0.4
240                          0.1
270                          0.2
300                          0.7
330                          0.6

**CSC1=CC(=O)OC1=O**

C1-S2-C3-C4 angle (degrees)  relative energy (kcal/mol)
0                            0.0
30                           2.2
60                           6.2
90                           6.6
120                          3.9
150                          2.1
180                          1.7
210                          2.1
240                          3.9
270                          6.6
300                          6.2
330                          2.2

**CO[C@@H]1CC[C@@H]1c1ccc(C#N)cc1**

C5-C6-C7-C8 angle (degrees)  relative energy (kcal/mol)
0                            0.5
30                           0.3
60                           1.4
90                           1.7
120                          0.3
150                          0.1
180                          0.5
210                          0.3
240                          1.4
270                          1.8
300                          0.4
330                          0.2

**CC(=O)/C=C/Br**

C1-C2-C4-C5 angle (degrees)  relative energy (kcal/mol)
0                            0.0
30                           1.1
60                           3.7
90                           5.8
120                          3.5
150                          1.0
180                          0.2
210                          1.0
240                          3.5
270                          5.8
300                          3.7
330                          1.1

**CC(=O)C/C=C/Cl**

C2-C4-C5-C6 angle (degrees)  relative energy (kcal/mol)
0                            1.3
30                           1.5
60                           1.8
90                           1.2
120                          0.0
150                          0.3
180                          1.1
210                          0.3
240                          0.0
270                          1.2
300                          1.8
330                          1.5